Bond strengths (computed, gas phase, 298.15 K, ±0.5 kcal/mol)

CCC1CCC(=O)C(C)C1:

| bond | radicals formed | bond dissociation enthalpy (kcal/mol) |
| --- | --- | --- |
| C-H | [CH2]C1CC(CC)CCC1=O + [H] (hydrogen atom) | 102.0 |
| C-H | [CH2]CC1CCC(=O)C(C)C1 + [H] (hydrogen atom) | 100.9 |
| C-H | C[CH]C1CCC(=O)C(C)C1 + [H] (hydrogen atom) | 98.7 |
| C-H | CCC1[CH]CC(=O)C(C)C1 + [H] (hydrogen atom) | 98.6 |
| C-H | CCC1[CH]C(C)C(=O)CC1 + [H] (hydrogen atom) | 98.6 |
| C-H | CC[C]1CCC(=O)C(C)C1 + [H] (hydrogen atom) | 97.6 |
| C-H | CCC1C[CH]C(=O)C(C)C1 + [H] (hydrogen atom) | 91.7 |
| C-C | [CH3] (methyl radical) + [CH2]C1CCC(=O)C(C)C1 | 89.6 |
| C-C | [CH2]C (ethyl radical) + CC1C[CH]CCC1=O | 87.9 |
| C-H | CCC1CCC(=O)[C](C)C1 + [H] (hydrogen atom) | 87.6 |
| C-C | CCC1C[CH]C(=O)CC1 + [CH3] (methyl radical) | 81.4 |

CCC1CCC(=O)C(CC)C1:

| bond | radicals formed | bond dissociation enthalpy (kcal/mol) |
| --- | --- | --- |
| C-H | [CH2]CC1CC(CC)CCC1=O + [H] (hydrogen atom) | 101.5 |
| C-H | [CH2]CC1CCC(=O)C(CC)C1 + [H] (hydrogen atom) | 101.3 |
| C-H | C[CH]C1CC(CC)CCC1=O + [H] (hydrogen atom) | 98.9 |
| C-H | C[CH]C1CCC(=O)C(CC)C1 + [H] (hydrogen atom) | 98.7 |
| C-H | CCC1[CH]CC(=O)C(CC)C1 + [H] (hydrogen atom) | 98.6 |
| C-H | CCC1[CH]C(CC)C(=O)CC1 + [H] (hydrogen atom) | 98.4 |
| C-H | CC[C]1CCC(=O)C(CC)C1 + [H] (hydrogen atom) | 97.9 |
| C-H | CCC1C[CH]C(=O)C(CC)C1 + [H] (hydrogen atom) | 92.0 |
| C-C | [CH2]C1CC(CC)CCC1=O + [CH3] (methyl radical) | 89.7 |
| C-C | [CH3] (methyl radical) + [CH2]C1CCC(=O)C(CC)C1 | 89.4 |
| C-C | [CH2]C (ethyl radical) + CCC1C[CH]CCC1=O | 87.9 |
| C-H | CC[C]1CC(CC)CCC1=O + [H] (hydrogen atom) | 87.7 |
| C-C | CCC1C[CH]C(=O)CC1 + [CH2]C (ethyl radical) | 80.1 |